Conformers of NC[C@@]1(N)NCO[C@H]1B(O)O (calculated, isolated molecules, atoms numbered as in the SMILES, hydrogens last, ±0.004 eV)

{"conformer": "1", "shape": "H12-N1-C2-C3 -74°; N1-C2-C3-N4 68°; C2-C3-N4-H16 -81°; O7-C8-B9-O10 4°; C8-B9-O10-H22 3°; hydrogen bond O10-H···O7 2.24 Å", "delta_e_ev": 0.000}
{"conformer": "2", "shape": "H12-N1-C2-C3 -73°; N1-C2-C3-N4 71°; C2-C3-N4-H16 61°; O7-C8-B9-O10 -169°; C8-B9-O10-H22 -17°; hydrogen bond O11-H···O7 2.25 Å", "delta_e_ev": 0.075}
{"conformer": "3", "shape": "H12-N1-C2-C3 59°; N1-C2-C3-N4 -174°; C2-C3-N4-H16 53°; O7-C8-B9-O10 -6°; C8-B9-O10-H22 -1°", "delta_e_ev": 0.127}